# Proton affinities of COC(CCC#N)OC, calculated (gas phase, 298.15 K, ±0.5 kcal/mol)

ion formed: atom | proton affinity (kcal/mol)
COC(CCC#N)[OH+]C: O | 200.2
COC(CCC#[NH+])OC: N | 198.5